Enthalpies of homolysis, calculated (gas phase, 298.15 K, ±1.8 kJ/mol)

**CS(=O)(=O)OCCl**

bond: radicals formed | enthalpy of homolysis (kJ/mol)
- O-S: C[S](=O)=O + [O]CCl | 313
- C-S: [CH3] + O=[S](=O)OCCl | 320
- C-Cl: [CH2]OS(C)(=O)=O + [Cl] | 337
- C-O: CS([O])(=O)=O + [CH2]Cl | 343
- C-H: CS(=O)(=O)O[CH]Cl + [H] | 409
- C-H: [CH2]S(=O)(=O)OCCl + [H] | 442

**CSC1(CO)CC1**

- C-S: [CH3] + OCC1([S])CC1 | 297
- C-S: C[S] + OC[C]1CC1 | 348
- C-C: CS[C]1CC1 + [CH2]O | 375
- C-H: CSC1([CH]O)CC1 + [H] | 388
- C-O: [CH2]C1(SC)CC1 + [OH] | 392
- C-H: [CH2]SC1(CO)CC1 + [H] | 395
- O-H: CSC1(C[O])CC1 + [H] | 443
- C-H: CSC1(CO)[CH]C1 + [H] | 457

**CCCC=CCC1CC1**

- C-C: [CH2]C + [CH2]C=CCC1CC1 | 310
- C-H: CCCC=C[CH]C1CC1 + [H] | 350
- C-C: [CH2]C=CCCC + [CH]1CC1 | 350
- C-H: CC[CH]C=CCC1CC1 + [H] | 357
- C-C: [CH3] + [CH2]CC=CCC1CC1 | 375
- C-C: [CH]=CCCC + [CH2]C1CC1 | 410
- C-H: C[CH]CC=CCC1CC1 + [H] | 414
- C-C: [CH2]CC + [CH]=CCC1CC1 | 421
- C-H: [CH2]CCC=CCC1CC1 + [H] | 423
- C-H: CCCC=CC[C]1CC1 + [H] | 446
- C-H: CCC[C]=CCC1CC1 + [H] | 453
- C-H: CCCC=[C]CC1CC1 + [H] | 454
- C-H: CCCC=CCC1[CH]C1 + [H] | 455